**Calculated electron affinities of radicals (isolated molecules, 298.15 K, ±2 kJ/mol)**

radical	anion	electron affinity (kJ/mol)
O=C([CH]F)Nc1cccc([N+](=O)[O-])c1	O=C([CH-]F)Nc1cccc([N+](=O)[O-])c1	214.1
O=C(CF)[N]c1cccc([N+](=O)[O-])c1	O=C(CF)[N-]c1cccc([N+](=O)[O-])c1	347.6